Isomers of C12H10O2S (computed, gas phase, 298.15 K, ±0.03 eV):

isomer,relative enthalpy (eV)
CSc1cccc2ccc(C(=O)O)cc12,0.000
O=C(O)c1ccc(Cc2ccccc2)s1,0.373
O=C(O)Cc1ccc(-c2ccccc2)s1,0.382
CC(=O)Oc1cccc2ccc(S)cc12,0.391
COc1ccc(-c2ccc(C=O)s2)cc1,1.547
c1ccc(Oc2ccc([C@H]3CO3)s2)cc1,2.975